**Effects of one substituent, calculated (gas phase, 298.15 K, from a machine-learned potential, ±0.6 kcal/mol)**

Bond dissociation enthalpy:

| substituent | molecule | product | bond dissociation enthalpy (kcal/mol) |
| --- | --- | --- | --- |
| hydroxymethyl | O=C(NCCO)OCCO | [NH]C(=O)OCCO + [CH2]CO | 98.4 |
| ethynyl | C#CCNC(=O)OCCO | C#C[CH2] + [NH]C(=O)OCCO | 83.4 |
| ethyl | CCCNC(=O)OCCO | [CH2]CC + [NH]C(=O)OCCO | 97.8 |
| amino | NCNC(=O)OCCO | [CH2]N + [NH]C(=O)OCCO | 92.8 |
| dimethylamino | CN(C)CNC(=O)OCCO | [CH2]N(C)C + [NH]C(=O)OCCO | 92.7 |

| substituent | molecule | product | bond dissociation enthalpy (kcal/mol) |
| --- | --- | --- | --- |
| vinyl | C=Cc1cccc(NCNC(C)=O)c1 | C=Cc1cc[c]c(NCNC(C)=O)c1 + [H] | 113.7 |
| ethyl | CCc1cccc(NCNC(C)=O)c1 | CCc1cc[c]c(NCNC(C)=O)c1 + [H] | 111.8 |
| formyl | CC(=O)NCNc1cccc(C=O)c1 | CC(=O)NCNc1[c]ccc(C=O)c1 + [H] | 112.9 |
| ethynyl | C#Cc1cccc(NCNC(C)=O)c1 | C#Cc1cc[c]c(NCNC(C)=O)c1 + [H] | 111.9 |
| methyl | CC(=O)NCNc1cccc(C)c1 | CC(=O)NCNc1[c]ccc(C)c1 + [H] | 111.8 |

Proton affinity:

| substituent | molecule | product | proton affinity (kcal/mol) |
| --- | --- | --- | --- |
| fluoro | CC(C)(C)c1ccc2nc(F)[nH]c2c1 | CC(C)(C)c1ccc2[nH+]c(F)[nH]c2c1 | 221.2 |
| mercapto | CC(C)(C)c1ccc2nc(S)[nH]c2c1 | CC(C)(C)c1ccc2[nH+]c(S)[nH]c2c1 | 229.2 |
| carboxy | CC(C)(C)c1ccc2nc(C(=O)O)[nH]c2c1 | CC(C)(C)c1ccc2[nH+]c(C(=O)O)[nH]c2c1 | 224.5 |
| H | CC(C)(C)c1ccc2nc[nH]c2c1 | CC(C)(C)c1ccc2[nH+]c[nH]c2c1 | 231.0 |
| bromo | CC(C)(C)c1ccc2nc(Br)[nH]c2c1 | CC(C)(C)c1ccc2[nH+]c(Br)[nH]c2c1 | 226.6 |